Geometry of CC(=O)ON(C(=O)O)[N+](=O)[O-], C3H4N2O6, computed (gas phase, Å, at the energy minimum)

Rotational constants (GHz): 1.659, 1.135, 0.790

15
CC(=O)ON(C(=O)O)[N+](=O)[O-] C3H4N2O6
C -2.504 -0.586 0.110
C -1.017 -0.560 0.136
O -0.251 -1.368 0.554
O -0.573 0.637 -0.451
N 0.780 0.792 -0.375
C 1.258 0.953 1.008
O 0.466 1.226 1.848
O 2.557 0.876 1.158
N 1.451 -0.080 -1.295
O 2.675 -0.082 -1.222
O 0.777 -0.651 -2.101
H -2.880 0.223 0.732
H -2.854 -0.424 -0.907
H -2.849 -1.542 0.486
H 2.963 0.585 0.318